## Computed geometry (isolated molecules, Å, at the energy minimum)

25
C10H10N2O3
C 0.930 -0.525 -0.438
H -1.770 -1.531 1.071
H -1.895 1.145 2.494
H 2.829 -3.201 -1.241
C 3.434 -1.149 -1.456
C 1.795 0.502 -0.791
H 1.482 1.534 -0.724
O -4.152 0.455 0.812
H 0.289 1.124 1.413
C -3.041 0.045 1.081
H 0.595 -2.635 -0.325
C 2.546 -2.166 -1.114
H -2.944 2.808 0.533
O -0.536 2.774 -1.015
C 3.052 0.176 -1.295
C -1.934 1.038 1.409
N -2.091 2.299 0.698
C 1.294 -1.858 -0.601
O -0.336 -0.302 0.063
N -2.726 -1.265 1.238
H 3.727 0.972 -1.576
H -3.441 -1.919 0.964
H 4.410 -1.390 -1.851
C -0.978 2.158 -0.085
C -0.539 0.910 0.736

Structure: NC(=O)[C@@H]1NC(=O)[C@@H]1Oc1ccccc1

25
C10H10N2O3
H 2.886 3.269 0.631
N 2.527 2.465 1.112
H -3.254 -0.737 -3.574
H -3.154 -2.865 -2.304
O 0.453 2.782 0.254
H -1.639 -3.066 -0.344
C 0.975 -0.448 0.758
C 1.228 2.137 0.937
O -0.128 -1.273 0.583
C -2.545 -2.024 -2.004
C 1.819 -0.947 1.954
C -1.705 -2.147 -0.908
H 1.527 -0.291 -0.171
C 0.782 0.857 1.612
C -0.965 0.137 -1.220
H 1.828 0.485 3.560
C -0.917 -1.065 -0.527
C -2.600 -0.830 -2.719
H -0.393 0.997 -0.903
N 1.719 0.280 2.579
C -1.812 0.241 -2.323
H -0.244 0.963 1.957
H -1.856 1.176 -2.861
O 2.335 -1.979 2.264
H 3.134 1.884 1.658

Structure: NC(=O)[C@@H]1NC(=O)[C@H]1Oc1ccccc1

16
C4H5N3O4
C 1.242 0.365 -0.040
O 1.139 1.868 2.005
N 0.842 1.228 -1.177
O -0.530 -1.689 -1.738
H -2.168 -0.049 0.357
O 1.702 1.529 -1.983
N -0.057 -0.114 1.527
C -0.814 -1.118 -0.707
H -0.441 -0.470 2.388
H 0.854 -1.739 0.439
H -2.777 -0.854 -1.029
H 2.292 0.128 -0.153
C 0.816 0.930 1.343
N -2.069 -0.786 -0.318
C 0.294 -0.817 0.289
O -0.326 1.589 -1.202

Structure: NC(=O)[C@@H]1NC(=O)[C@@H]1[N+](=O)[O-]

16
C4H5N3O4
O 1.035 -1.849 1.900
H -1.611 -0.107 -0.392
H 1.361 -0.541 -0.860
H 0.606 2.127 1.123
O -0.603 1.832 -1.781
O -1.175 -2.451 -0.793
N -0.351 -0.009 1.365
O 0.737 -2.640 -1.811
H 0.621 3.316 -0.147
C 0.451 -0.863 -0.369
C -0.623 0.203 -0.065
H -0.955 0.152 2.155
N -0.042 -2.082 -1.061
C 0.501 -1.073 1.172
C -0.302 1.572 -0.635
N 0.349 2.414 0.198

Structure: NC(=O)[C@@H]1NC(=O)[C@H]1[N+](=O)[O-]

17
C4H8N2O2Si
H 1.566 0.340 -2.158
Si -1.388 -0.845 1.882
H -1.048 0.239 2.824
O -1.499 1.073 -1.982
H 0.460 0.566 -3.484
N 0.658 0.591 -2.502
H -1.228 -2.155 2.533
C -0.008 0.714 -0.173
H -2.771 -0.675 1.406
C 1.269 -0.621 0.811
H -0.413 -1.480 -0.324
H 2.060 1.333 0.406
C -0.211 -0.714 0.424
C -0.359 0.824 -1.642
N 1.414 0.597 0.165
H -0.538 1.500 0.364
O 2.034 -1.287 1.449

Structure: NC(=O)[C@@H]1NC(=O)[C@H]1[SiH3]

24
C9H9N3O3
H 0.858 0.988 -1.421
H -1.965 -2.366 -1.774
H 1.021 -0.696 3.228
N 3.413 -0.488 2.100
N -1.626 1.556 -1.518
C 0.888 0.616 -0.407
C 2.124 -0.163 1.477
C -1.635 0.727 -0.318
O 4.419 -0.361 1.418
H -1.166 -0.144 2.176
H -1.387 2.523 -1.661
C 2.111 0.306 0.174
H -3.249 -0.594 -1.047
C -0.248 -0.016 1.619
H -0.546 -1.605 -1.509
H -2.345 1.060 0.439
O 3.401 -0.867 3.262
C 0.963 -0.330 2.216
C -2.187 -0.432 -1.228
N -1.500 -1.690 -1.184
O -2.094 0.529 -3.592
C -0.298 0.458 0.308
H 3.040 0.422 -0.361
C -1.991 0.566 -2.396

Structure: N[C@@H]1C(=O)N[C@@H]1c1ccc([N+](=O)[O-])cc1